## Calculated geometry and vibrations (isolated molecules, Å, at the energy minimum)

### COc1ccc(CC=C=CBr)cc1, C11H11BrO

Vibrational wavenumbers, cm⁻¹: 18, 21, 57, 70, 104, 159, 205, 238, 254, 278, 337, 383, 422, 428, 432, 522, 525, 643, 648, 676, 688, 723, 776, 824, 832, 848, 855, 938, 948, 952, 973, 1032, 1083, 1125, 1126, 1183, 1193, 1198, 1214, 1218, 1240, 1290, 1329, 1335, 1351, 1412, 1455, 1480, 1482, 1507, 1518, 1558, 1631, 1666, 2017, 3021, 3031, 3071, 3089, 3144, 3157, 3172, 3173, 3205, 3220, 3223
Zero-point energy: 496.0 kJ/mol
Entropy at 298.15 K (vibrations below 60 cm^-1 counted as 60): 483.7 J/(mol K)
Rotational constants (GHz): 0.745, 0.356, 0.265

24
COc1ccc(CC=C=CBr)cc1
C -1.629 -0.619 -3.510
O -0.858 -1.462 -2.677
C -0.199 -0.869 -1.646
C -0.211 0.498 -1.385
C 0.504 0.993 -0.296
C 1.233 0.155 0.537
C 1.933 0.698 1.749
C 1.005 0.910 2.923
C -0.281 0.668 2.880
C -1.556 0.430 2.787
Br -2.771 1.763 2.194
C 1.231 -1.213 0.260
C 0.528 -1.725 -0.817
H -2.413 -0.114 -2.942
H -1.004 0.126 -4.005
H -2.080 -1.265 -4.255
H -0.769 1.181 -2.006
H 0.475 2.056 -0.092
H 2.736 0.024 2.056
H 2.408 1.655 1.519
H 1.437 1.293 3.841
H -2.027 -0.511 3.018
H 1.784 -1.889 0.901
H 0.524 -2.783 -1.034

### CC(=O)c1c[nH]c(C)c1NC[C@@H]1[C@H]2NC[C@@H](O)[C@@H]2CC[C@@H]1O, C16H25N3O3

Vibrational wavenumbers, cm⁻¹: 19, 37, 48, 56, 69, 84, 98, 101, 110, 124, 140, 146, 184, 200, 229, 256, 263, 272, 279, 300, 324, 334, 372, 386, 423, 444, 473, 487, 509, 521, 534, 542, 589, 597, 604, 644, 648, 675, 708, 723, 742, 780, 813, 827, 836, 883, 889, 909, 923, 935, 947, 971, 978, 1000, 1026, 1038, 1038, 1048, 1049, 1067, 1076, 1098, 1108, 1123, 1127, 1130, 1151, 1167, 1170, 1183, 1206, 1210, 1222, 1253, 1256, 1266, 1284, 1298, 1307, 1314, 1326, 1337, 1353, 1362, 1365, 1376, 1384, 1387, 1389, 1394, 1415, 1421, 1430, 1437, 1445, 1470, 1476, 1478, 1480, 1486, 1489, 1496, 1500, 1510, 1512, 1524, 1532, 1562, 1664, 1706, 2945, 2959, 2972, 2999, 3014, 3024, 3031, 3032, 3043, 3048, 3057, 3061, 3077, 3087, 3094, 3095, 3120, 3128, 3164, 3266, 3506, 3537, 3603, 3674, 3821
Zero-point energy: 1072.2 kJ/mol
Entropy at 298.15 K (vibrations below 60 cm^-1 counted as 60): 642.4 J/(mol K)
Rotational constants (GHz): 0.465, 0.179, 0.135

47
CC(=O)c1c[nH]c(C)c1NC[C@@H]1[C@H]2NC[C@@H](O)[C@@H]2CC[C@@H]1O
C -2.328 4.145 1.259
C -1.599 2.830 1.147
O -1.925 2.008 0.298
C -0.503 2.573 2.072
C -0.066 3.396 3.095
N 0.983 2.782 3.700
C 1.244 1.561 3.111
C 2.334 0.661 3.568
C 0.336 1.407 2.096
N 0.267 0.300 1.220
C 1.193 0.423 0.076
C 1.085 -0.772 -0.861
C -0.317 -0.985 -1.407
N -0.877 0.140 -2.162
C -1.891 -0.428 -3.075
C -1.721 -1.960 -3.007
O -1.941 -2.620 -4.239
C -0.328 -2.111 -2.421
C 0.086 -3.422 -1.785
C 1.485 -3.258 -1.187
C 1.581 -2.081 -0.222
O 0.839 -2.428 0.940
H -2.797 4.231 2.238
H -3.087 4.199 0.485
H -1.630 4.975 1.150
H -0.428 4.351 3.432
H 1.487 3.152 4.484
H 2.196 -0.319 3.114
H 3.320 1.031 3.281
H 2.321 0.536 4.651
H -0.675 0.287 0.845
H 2.208 0.488 0.475
H 0.996 1.344 -0.484
H 1.735 -0.557 -1.716
H -0.974 -1.291 -0.578
H -1.291 0.827 -1.546
H -1.706 -0.096 -4.101
H -2.905 -0.127 -2.810
H -2.450 -2.396 -2.322
H -1.338 -2.240 -4.883
H 0.391 -1.845 -3.209
H -0.622 -3.684 -0.995
H 0.078 -4.230 -2.517
H 2.208 -3.103 -1.993
H 1.783 -4.160 -0.651
H 2.636 -1.940 0.051
H 0.606 -1.597 1.385

### CC(=O)c1c[nH]c(C)c1NC[C@@H]1[C@H]2NC[C@@H](O)[C@@H]2CC[C@H]1O, C16H25N3O3

Vibrational wavenumbers, cm⁻¹: 17, 29, 34, 50, 59, 92, 98, 104, 116, 119, 157, 179, 192, 212, 234, 256, 266, 280, 296, 311, 337, 351, 377, 390, 429, 439, 461, 480, 510, 512, 523, 538, 571, 577, 592, 602, 647, 659, 682, 718, 749, 757, 786, 802, 844, 860, 885, 926, 937, 945, 975, 984, 998, 1008, 1027, 1034, 1043, 1047, 1070, 1073, 1083, 1107, 1110, 1119, 1134, 1144, 1157, 1171, 1177, 1178, 1180, 1213, 1221, 1243, 1252, 1261, 1272, 1291, 1298, 1320, 1336, 1341, 1342, 1358, 1364, 1368, 1382, 1385, 1392, 1402, 1410, 1418, 1425, 1438, 1443, 1450, 1477, 1482, 1487, 1489, 1494, 1501, 1503, 1506, 1513, 1524, 1526, 1566, 1661, 1713, 2903, 2935, 2983, 3004, 3022, 3024, 3027, 3031, 3037, 3047, 3054, 3063, 3075, 3086, 3087, 3092, 3119, 3147, 3163, 3264, 3514, 3555, 3556, 3674, 3820
Zero-point energy: 1071.5 kJ/mol
Entropy at 298.15 K (vibrations below 60 cm^-1 counted as 60): 638.9 J/(mol K)
Rotational constants (GHz): 0.445, 0.165, 0.148

47
CC(=O)c1c[nH]c(C)c1NC[C@@H]1[C@H]2NC[C@@H](O)[C@@H]2CC[C@H]1O
C -2.179 3.420 -3.722
C -1.608 2.081 -3.323
O -0.623 1.630 -3.891
C -2.270 1.351 -2.245
C -3.439 1.711 -1.606
N -3.719 0.750 -0.690
C -2.768 -0.249 -0.712
C -2.878 -1.424 0.195
C -1.848 0.102 -1.669
N -0.668 -0.610 -2.020
C 0.529 -0.103 -1.310
C 0.682 -0.717 0.073
C 1.798 -0.046 0.855
N 1.602 1.374 1.156
C 2.481 1.691 2.301
C 2.911 0.329 2.891
O 2.947 0.298 4.304
C 1.941 -0.643 2.242
C 2.290 -2.115 2.181
C 1.213 -2.838 1.372
C 1.011 -2.217 -0.003
O -0.000 -2.959 -0.663
H -2.122 4.117 -2.886
H -1.614 3.810 -4.563
H -3.228 3.320 -4.000
H -4.084 2.561 -1.744
H -4.521 0.749 -0.087
H -2.772 -1.129 1.241
H -3.847 -1.912 0.081
H -2.100 -2.149 -0.027
H -0.510 -0.431 -3.005
H 1.399 -0.367 -1.917
H 0.492 0.989 -1.238
H -0.250 -0.577 0.631
H 2.745 -0.220 0.313
H 1.812 1.961 0.362
H 1.932 2.257 3.056
H 3.350 2.285 2.013
H 3.929 0.086 2.583
H 2.066 0.508 4.624
H 0.969 -0.523 2.740
H 2.367 -2.538 3.183
H 3.267 -2.238 1.703
H 1.456 -3.892 1.240
H 0.258 -2.793 1.903
H 1.955 -2.309 -0.563
H -0.355 -2.381 -1.361

### NC[C@@]12CCCC[C@H]1NCC2, C9H18N2

Vibrational wavenumbers, cm⁻¹: 86, 110, 161, 215, 223, 251, 306, 332, 340, 361, 437, 488, 490, 546, 599, 622, 744, 797, 822, 842, 853, 866, 887, 927, 943, 946, 959, 983, 1034, 1071, 1076, 1088, 1096, 1120, 1128, 1140, 1170, 1188, 1218, 1226, 1254, 1270, 1285, 1290, 1321, 1342, 1346, 1352, 1376, 1377, 1383, 1391, 1421, 1423, 1444, 1491, 1492, 1501, 1505, 1512, 1526, 1537, 1662, 2888, 3018, 3020, 3022, 3027, 3034, 3040, 3049, 3069, 3070, 3074, 3078, 3092, 3101, 3126, 3507, 3544, 3590
Zero-point energy: 709.0 kJ/mol
Entropy at 298.15 K (vibrations below 60 cm^-1 counted as 60): 408.9 J/(mol K)
Rotational constants (GHz): 1.427, 1.134, 0.814

29
NC[C@@]12CCCC[C@H]1NCC2
N -0.671 -0.632 2.579
C -1.005 -0.414 1.168
C 0.150 0.291 0.441
C 1.423 -0.547 0.471
C 1.239 -1.832 -0.345
C 0.775 -1.552 -1.778
C -0.471 -0.661 -1.840
C -0.192 0.582 -1.022
N -1.265 1.561 -0.903
C -0.851 2.476 0.188
C 0.256 1.725 0.964
H -0.016 -1.396 2.675
H -1.500 -0.903 3.089
H -1.271 -1.339 0.652
H -1.883 0.229 1.125
H 2.237 0.041 0.037
H 1.722 -0.778 1.496
H 0.511 -2.480 0.149
H 2.177 -2.389 -0.369
H 0.594 -2.493 -2.300
H 1.586 -1.049 -2.313
H -0.687 -0.396 -2.877
H -1.349 -1.181 -1.455
H 0.718 1.041 -1.450
H -1.406 2.064 -1.768
H -1.709 2.696 0.825
H -0.476 3.426 -0.197
H 1.237 2.132 0.714
H 0.127 1.780 2.042